Tautomeric equilibria (computed, isolated molecules, 298.15 K, from a machine-learned potential, ±0.6 kcal/mol):

| tautomer A | tautomer B | ΔH (A to B) (kcal/mol) | ΔG (A to B) (kcal/mol) |
| --- | --- | --- | --- |
| CC(=O)NC1CCC(=O)C(S(C)(=O)=O)C1 | CC(=O)NC1CC=C(O)C(S(C)(=O)=O)C1 | 6.7 | 6.7 |
| CC(=O)NC1CCC(=O)C(S(C)(=O)=O)C1 | C=C(O)NC1CCC(O)=C(S(C)(=O)=O)C1 | 26.4 | 27.6 |
| CC(=O)NC1CCC(=O)C(S(C)(=O)=O)C1 | CC(=O)NC1CCC(O)=C(S(C)(=O)=O)C1 | 1.3 | 1.4 |
| CC(=O)NC1CCC(=O)C(S(C)(=O)=O)C1 | CC(O)=NC1CC=C(O)C(S(C)(=O)=O)C1 | 18.9 | 19.7 |
| CC(=O)NC1CCC(=O)C(S)C1 | C=C(O)NC1CCC(=O)C(S)C1 | 24.9 | 26.2 |
| CC(=O)NC1CCC(=O)C(S)C1 | CC(O)=NC1CCC(O)=C(S)C1 | 16.4 | 17.0 |
| CC(=O)NC1CCC(=O)C(S)C1 | CC(O)=NC1CC=C(O)C(S)C1 | 20.4 | 21.1 |
| CC(=O)NC1CCC(=O)C(S)C1 | C=C(O)NC1CCC(O)C(=S)C1 | 32.2 | 33.7 |
| CC(=O)NC1CCC(=O)C([N+](=O)[O-])C1 | CC(O)=NC1CCC(=O)C(=[N+]([O-])O)C1 | 14.7 | 16.6 |
| CC(=O)NC1CCC(=O)C([N+](=O)[O-])C1 | CC(O)=NC1CC=C(O)C([N+](=O)[O-])C1 | 17.2 | 19.1 |
| CC(=O)NC1CCC(=O)C([N+](=O)[O-])C1 | CC(=O)NC1CC=C(O)C([N+](=O)[O-])C1 | 6.7 | 7.0 |
| CC(=O)NC1CCC(=O)C([N+](=O)[O-])C1 | CC(O)=NC1CCC(=O)C([N+](=O)[O-])C1 | 12.4 | 12.8 |